Computed electron affinities of radicals (gas phase, 298.15 K, ±0.5 kcal/mol)

radical,anion,electron affinity (kcal/mol)
[NH]CC1OCOO1,[NH-]CC1OCOO1,26.4
N#C[CH]C1OCOO1,N#C[CH-]C1OCOO1,55.3
O=C(O)[CH]C1OCOO1,O=C(O)[CH-]C1OCOO1,58.8
[O]C(=O)CC1OCOO1,O=C([O-])CC1OCOO1,86.2
[O]C(=O)C1OCOO1,O=C([O-])C1OCOO1,91.3